Isomers, computed (isolated molecules, 298.15 K)

C18H31NO (±0.3 kcal/mol)

isomer,relative enthalpy (kcal/mol)
C=C[C@H]1CC[C@H]2[C@H]1CCCC[C@H]2[C@@H](O)N1CCCCC1,0.4
C=C[C@H]1CC[C@H]2[C@H]1CCCC[C@H]2[C@H](O)N1CCCCC1,2.1
C=C[C@H]1CC[C@H]2[C@@H]1CCCC[C@@H]2[C@@H](O)N1CCCCC1,3.2
C=C[C@H]1CC[C@H]2[C@@H]([C@H](O)N3CCCCC3)CCCC[C@H]21,0.0

C6H11NO2 (±0.19 kcal/mol)

isomer,relative enthalpy (kcal/mol)
CO/C(C)=N/C[C@H]1CO1,0.0
CO/C(C)=N\C[C@H]1CO1,5.1

C14H13F3O (±0.3 kcal/mol)

isomer,relative enthalpy (kcal/mol)
FC(F)(F)c1ccc(/C(=C/[C@H]2CO2)C2CC2)cc1,0.0
FC(F)(F)c1ccc(/C(=C\[C@H]2CO2)C2CC2)cc1,0.6

C12H13N3O3S (±0.3 kcal/mol)

isomer,relative enthalpy (kcal/mol)
CS(=O)(=O)c1ccc2cccc(/C(=N\O)NN)c2c1,0.3
CS(=O)(=O)c1ccc2cccc(/C(=N/O)NN)c2c1,0.0

C10H12O2 (±0.2 kcal/mol)

isomer,relative enthalpy (kcal/mol)
OC/C=C/[C@H](O)c1ccccc1,0.0
OC/C=C\[C@H](O)c1ccccc1,1.7

C18H29NS2 (±0.3 kcal/mol)

isomer,relative enthalpy (kcal/mol)
C(=N/[C@H]1CCS[C@H]2CCS[C@H]12)/[C@@H]1CC[C@@H]2CCCC[C@@H]2C1,0.0
C(=N/[C@H]1CCS[C@H]2CCS[C@@H]12)/[C@H]1CC[C@H]2CCCC[C@@H]2C1,0.8
C(=N/[C@H]1CCS[C@H]2CCS[C@@H]12)/[C@H]1CC[C@@H]2CCCC[C@@H]2C1,2.3
C(=N/[C@H]1CCS[C@H]2CCS[C@H]12)/[C@@H]1CC[C@@H]2CCCC[C@H]2C1,2.7

C6H13N3 (±0.19 kcal/mol)

isomer,relative enthalpy (kcal/mol)
CN(C)/N=C\C=C\CN,4.2
CN(C)/N=C/C=C/CN,0.0
CN(C)/N=C/C=C\CN,1.8
CN(C)/N=C\C=C/CN,5.9

C11H12O3S (±0.7 kcal/mol)

isomer,relative enthalpy (kcal/mol)
S=C(COc1ccccc1)OC[C@H]1CO1,0.0
COc1ccc(C=C=CS(C)(=O)=O)cc1,2.0